Electron affinities of radicals (calculated, isolated molecules, 298.15 K, ±0.5 kcal/mol)

radical,anion,electron affinity (kcal/mol)
CCC([CH]S(C)(=O)=O)CCSC,CCC([CH-]S(C)(=O)=O)CCSC,49.5
[CH2]S(=O)(=O)CC(CC)CCSC,[CH2-]S(=O)(=O)CC(CC)CCSC,52.8